Calculated positions (Å), relaxed molecules. Atoms in the order of the SMILES, hydrogens last

CC(=O)OC[C@H](CC=O)B(O)O

23
CC(=O)OC[C@H](CC=O)B(O)O
C -3.685 -0.090 -0.809
C -2.289 0.441 -0.911
O -1.792 0.857 -1.933
O -1.657 0.414 0.269
C -0.343 1.002 0.340
C 0.721 -0.066 0.538
C 2.043 0.646 0.857
C 3.064 -0.188 1.574
O 2.933 -1.356 1.858
B 0.910 -1.089 -0.684
O 1.637 -2.222 -0.511
O 0.431 -0.878 -1.934
H -3.910 -0.669 -1.699
H -3.813 -0.688 0.087
H -4.369 0.757 -0.771
H -0.168 1.596 -0.556
H -0.383 1.667 1.202
H 0.444 -0.642 1.426
H 1.877 1.522 1.498
H 2.529 1.044 -0.041
H 3.986 0.345 1.859
H 1.991 -2.284 0.383
H -0.155 -0.120 -2.043

Bonds of each atom but hydrogen, with their lengths:
C1: C2 1.497, H13 1.085, H14 1.085, H15 1.089
C2: C1 1.497, O3 1.210, O4 1.339
O3: C2 1.210
O4: C2 1.339, C5 1.441
C5: O4 1.441, C6 1.521, H16 1.089, H17 1.089
C6: C5 1.521, C7 1.535, B10 1.605, H18 1.094
C7: C6 1.535, C8 1.501, H19 1.098, H20 1.096
C8: C7 1.501, O9 1.209, H21 1.102
O9: C8 1.209
B10: C6 1.605, O11 1.357, O12 1.355
O11: B10 1.357, H22 0.964
O12: B10 1.355, H23 0.964

Angles: C1–C2–O3 124°, C1–C2–O4 112°, O3–C2–O4 124°, C2–O4–C5 118°, O4–C5–C6 111°, C5–C6–C7 108°, C5–C6–B10 116°, C7–C6–B10 111°, C6–C7–C8 115°, C7–C8–O9 125°, C6–B10–O11 120°, C6–B10–O12 124°, O11–B10–O12 116°

C6 [C@H]: H18, C7, B10 anticlockwise seen from C5

CO[C@H](C#N)CC(C)C

22
CO[C@H](C#N)CC(C)C
C 2.141 -0.870 -1.940
O 1.038 -1.006 -1.062
C 1.197 -0.282 0.129
C 2.317 -0.827 0.934
N 3.190 -1.258 1.557
C -0.099 -0.356 0.922
C -1.312 0.192 0.174
C -2.548 0.045 1.053
C -1.122 1.644 -0.244
H 3.057 -1.256 -1.488
H 1.905 -1.447 -2.829
H 2.290 0.178 -2.215
H 1.450 0.761 -0.094
H -0.269 -1.401 1.188
H 0.042 0.197 1.855
H -1.449 -0.411 -0.726
H -2.704 -0.992 1.346
H -2.444 0.640 1.962
H -3.440 0.388 0.529
H -2.026 2.027 -0.715
H -0.907 2.272 0.623
H -0.308 1.762 -0.959

Bonds of each atom but hydrogen, with their lengths:
C1: O2 1.416, H10 1.092, H11 1.086, H12 1.094
O2: C1 1.416, C3 1.403
C3: O2 1.403, C4 1.483, C6 1.521, H13 1.096
C4: C3 1.483, N5 1.156
N5: C4 1.156
C6: C3 1.521, C7 1.527, H14 1.092, H15 1.094
C7: C6 1.527, C8 1.524, C9 1.523, H16 1.092
C8: C7 1.524, H17 1.089, H18 1.091, H19 1.090
C9: C7 1.523, H20 1.089, H21 1.092, H22 1.090

Angles: C1–O2–C3 113°, O2–C3–C4 111°, O2–C3–C6 109°, C4–C3–C6 110°, C3–C4–N5 180°, C3–C6–C7 114°, C6–C7–C8 109°, C6–C7–C9 112°, C8–C7–C9 111°

C3 [C@H]: H13, C4, C6 anticlockwise seen from O2